# Conformers, computed (isolated molecules, atoms numbered as in the SMILES, hydrogens last, from a machine-learned potential, ±0.1 kcal/mol)

## O=C(O)[C@@H](CCO)B(O)O

conformer	shape	relative energy (kcal/mol)
1	O1-C2-O3-H11 0°; O1-C2-C4-C5 176°; C2-C4-C5-C6 -72°; C4-C5-C6-O7 -59°; C5-C6-O7-H17 178°; hydrogen bond O9-H···O1 1.97 Å	0.00
2	O1-C2-O3-H11 -1°; O1-C2-C4-C5 -14°; C2-C4-C5-C6 -146°; C4-C5-C6-O7 -51°; C5-C6-O7-H17 -41°; hydrogen bond O7-H···O9 2.12 Å	0.67
3	O1-C2-O3-H11 -1°; O1-C2-C4-C5 119°; C2-C4-C5-C6 -60°; C4-C5-C6-O7 179°; C5-C6-O7-H17 179°	2.67
4	O1-C2-O3-H11 -2°; O1-C2-C4-C5 -24°; C2-C4-C5-C6 -68°; C4-C5-C6-O7 -60°; C5-C6-O7-H17 -65°	5.74
5	O1-C2-O3-H11 0°; O1-C2-C4-C5 -123°; C2-C4-C5-C6 54°; C4-C5-C6-O7 -178°; C5-C6-O7-H17 63°	8.74

## O=C(O)[C@@H](CCO)C(F)(F)F

conformer	shape	relative energy (kcal/mol)
1	O1-C2-O3-H12 0°; O1-C2-C4-C5 -36°; C2-C4-C5-C6 -74°; C4-C5-C6-O7 53°; C5-C6-O7-H18 57°	0.00
2	O1-C2-O3-H12 1°; O1-C2-C4-C5 89°; C2-C4-C5-C6 -50°; C4-C5-C6-O7 -52°; C5-C6-O7-H18 84°; hydrogen bond O7-H···O1 2.22 Å	0.17
3	O1-C2-O3-H12 -2°; O1-C2-C4-C5 -30°; C2-C4-C5-C6 -65°; C4-C5-C6-O7 -58°; C5-C6-O7-H18 178°	0.31
4	O1-C2-O3-H12 2°; O1-C2-C4-C5 118°; C2-C4-C5-C6 -63°; C4-C5-C6-O7 -62°; C5-C6-O7-H18 170°	1.15
5	O1-C2-O3-H12 -2°; O1-C2-C4-C5 -37°; C2-C4-C5-C6 -68°; C4-C5-C6-O7 -179°; C5-C6-O7-H18 -68°	1.87

## O=C(O)[C@@H](CCO)CC1CCC1

conformer	shape	relative energy (kcal/mol)
1	O1-C2-O3-H13 -1°; O1-C2-C4-C5 -2°; C2-C4-C5-C6 82°; C4-C5-C6-O7 -50°; C5-C6-O7-H19 -37°; hydrogen bond O7-H···O1 2.05 Å	0.00
2	O1-C2-O3-H13 -1°; O1-C2-C4-C5 -56°; C2-C4-C5-C6 -62°; C4-C5-C6-O7 -62°; C5-C6-O7-H19 175°	0.49
3	O1-C2-O3-H13 2°; O1-C2-C4-C5 -90°; C2-C4-C5-C6 68°; C4-C5-C6-O7 -73°; C5-C6-O7-H19 72°; hydrogen bond O7-H···O1 2.07 Å	1.50
4	O1-C2-O3-H13 2°; O1-C2-C4-C5 -84°; C2-C4-C5-C6 72°; C4-C5-C6-O7 -72°; C5-C6-O7-H19 65°; hydrogen bond O7-H···O1 2.01 Å	1.52
5	O1-C2-O3-H13 1°; O1-C2-C4-C5 -79°; C2-C4-C5-C6 -76°; C4-C5-C6-O7 67°; C5-C6-O7-H19 -72°	1.71

## O=C(O)[C@@H](CCO)Cc1ccco1

conformer	shape	relative energy (kcal/mol)
1	O1-C2-O3-H14 3°; O1-C2-C4-C5 -96°; C2-C4-C5-C6 66°; C4-C5-C6-O7 -70°; C5-C6-O7-H20 74°; hydrogen bond O7-H···O1 2.13 Å	0.00
2	O1-C2-O3-H14 2°; O1-C2-C4-C5 -88°; C2-C4-C5-C6 67°; C4-C5-C6-O7 -72°; C5-C6-O7-H20 70°; hydrogen bond O7-H···O1 2.05 Å	0.14
3	O1-C2-O3-H14 1°; O1-C2-C4-C5 -5°; C2-C4-C5-C6 -82°; C4-C5-C6-O7 51°; C5-C6-O7-H20 41°; hydrogen bond O7-H···O1 2.15 Å	0.42
4	O1-C2-O3-H14 -1°; O1-C2-C4-C5 98°; C2-C4-C5-C6 -65°; C4-C5-C6-O7 72°; C5-C6-O7-H20 -78°; hydrogen bond O7-H···O1 2.15 Å	0.44
5	O1-C2-O3-H14 -1°; O1-C2-C4-C5 -139°; C2-C4-C5-C6 -174°; C4-C5-C6-O7 57°; C5-C6-O7-H20 -180°	0.67